# Reaction enthalpies from bond strengths (calculated, isolated molecules, 298.15 K, bond dissociation enthalpies in kJ/mol, from a machine-learned potential, ±2 kJ/mol)

c1ncc2oncc2n1 + Cl (hydrogen chloride) → Clc1noc2cncnc12 + [H][H] (hydrogen)
Broken: C-H in c1ncc2oncc2n1 493.1, Cl-H in Cl (hydrogen chloride) 431.1
Formed: C-Cl in Clc1noc2cncnc12 407.8, H-H in [H][H] (hydrogen) 435.4
ΔH = 924.2 - 843.2 = 81.0 kJ/mol

c1ncc2sccc2n1 + CCl (chloromethane) → C (methane) + Clc1ncnc2ccsc12
Broken: H-C in c1ncc2sccc2n1 444.0, C-Cl in CCl (chloromethane) 349.7
Formed: H-C in C (methane) 438.0, C-Cl in Clc1ncnc2ccsc12 386.0
ΔH = 793.7 - 824.0 = -30.3 kJ/mol